## Calculated deprotonation enthalpies of CB(C)CC(N)=O (isolated molecules, 298.15 K, from a machine-learned potential, ±0.019 eV)

| ion formed | atom | deprotonation enthalpy (eV) |
| --- | --- | --- |
| CB(C)[CH-]C(N)=O | C | 15.197 |
| CB(C)CC([NH-])=O | N | 15.601 |